Computed tautomeric equilibria (isolated molecules, 298.15 K, machine-learned potential, ±0.018 eV)

tautomer A: tautomer B; ΔH (A to B) (eV); ΔG (A to B) (eV); B at equilibrium (%)
CC#CC1CCOC1=O: CC#CC1=C(O)OCC1; 0.725; 0.712; <1
CC#CC1COC(=O)C1: CC#CC1C=C(O)OC1; 1.083; 1.067; <1
CC1CCOC1=O: CC1=C(O)OCC1; 1.042; 1.009; <1
CC1COC(=O)C1: CC1C=C(O)OC1; 1.055; 1.040; <1
CCC1COC(=O)C1N: CCC1COC(O)=C1N; 1.080; 1.051; <1
CCC1COC(=O)C1N: CCC1COC(O)C1=N; 0.877; 0.878; <1
CCC1COC(=O)C1N: CCC1=C(N)C(O)OC1; 0.830; 0.803; <1
CCC1COC(=O)C1O: CCC1=C(O)C(O)OC1; 0.921; 0.885; <1
CCC1COC(=O)C1O: CCC1COC(O)=C1O; 1.202; 1.166; <1
CCC1COC(=O)C1O: CCC1COC(O)C1=O; 0.624; 0.608; <1